Calculated positions (Å) and forces (eV/Å, ±0.009), a distorted molecule. Atoms in the order of the SMILES, hydrogens last

# C=CC[C@H](C=O)CCCl

Energy above the relaxed shape: 5.928 eV

{"atoms": ["C", "C", "C", "C", "C", "O", "C", "C", "Cl", "H", "H", "H", "H", "H", "H", "H", "H", "H", "H", "H"],
 "positions": [[-0.938, -2.737, -0.28], [-0.505, -1.751, -0.901], [0.455, -0.981, -0.884], [0.18, 0.534, -0.479], [1.624, 1.314, -0.554], [2.214, 1.879, 0.381], [-0.19, 0.517, 1.126], [-0.772, 1.809, 1.565], [-2.063, 2.483, 0.402], [-1.787, -3.444, -0.555], [-0.093, -3.241, 0.188], [-1.402, -1.269, -1.769], [1.146, -0.871, -1.824], [1.291, -1.352, -0.356], [-0.409, 0.96, -1.031], [1.977, 1.49, -1.514], [-1.015, -0.071, 1.144], [0.615, 0.418, 1.772], [0.046, 2.654, 1.312], [-1.026, 2.001, 2.509]],
 "forces": [[-0.982, -7.355, 2.172], [-13.931, -1.057, -7.444], [13.231, 10.198, -1.429], [9.796, -4.977, 9.287], [-1.776, 0.831, 3.158], [-1.408, -1.743, -1.556], [-0.981, 2.791, -3.84], [3.396, 4.381, -5.796], [0.087, -0.708, 0.895], [0.957, 1.665, 0.537], [-0.41, -0.323, 1.155], [2.06, -1.286, 2.264], [-1.972, -0.294, 0.385], [0.917, -0.362, 2.015], [-6.633, 4.474, -5.787], [0.918, -0.037, -2.245], [-1.74, -3.106, 0.78], [1.596, -1.284, 0.81], [-1.57, -1.835, 0.955], [-1.553, 0.026, 3.684]]}